Bond dissociation enthalpies of Nc1coc(S)n1, calculated (isolated molecules, 298.15 K, from a machine-learned potential, ±0.4 kcal/mol)

bond,radicals formed,bond dissociation enthalpy (kcal/mol)
C-H,Nc1[c]oc(S)n1 + [H],114.0
C-N,[NH2] + Sc1n[c]co1,110.3
C-S,Nc1co[c]n1 + [SH],93.8
N-H,[NH]c1coc(S)n1 + [H],86.6
S-H,Nc1coc([S])n1 + [H],75.7